**Electron affinities of radicals, calculated (isolated molecules, 298.15 K, ±2 kJ/mol)**

| radical | anion | electron affinity (kJ/mol) |
| --- | --- | --- |
| COc1coc(C[NH])n1 | COc1coc(C[NH-])n1 | 111.0 |